Effects of one substituent, calculated (gas phase, 298.15 K, ±2 kJ/mol):

**Bond dissociation enthalpy**

| substituent | molecule | product | bond dissociation enthalpy (kJ/mol) |
| --- | --- | --- | --- |
| phenyl | c1ccc(CCNCc2ccccc2)cc1 | [NH]CCc1ccccc1 + [CH2]c1ccccc1 | 299 |
| ethynyl | C#CCNCCc1ccccc1 | C#C[CH2] + [NH]CCc1ccccc1 | 300 |
| benzyl | c1ccc(CCNCCc2ccccc2)cc1 | [CH2]Cc1ccccc1 + [NH]CCc1ccccc1 | 359 |
| acetoxy | CC(=O)OCNCCc1ccccc1 | [CH2]OC(C)=O + [NH]CCc1ccccc1 | 372 |
| fluoro | FCNCCc1ccccc1 | [CH2]F + [NH]CCc1ccccc1 | 389 |

| substituent | molecule | product | bond dissociation enthalpy (kJ/mol) |
| --- | --- | --- | --- |
| methyl | CC(CO)NC(=O)c1ccccc1 | CC([NH])CO + O=[C]c1ccccc1 | 403 |
| cyano | N#CC(CO)NC(=O)c1ccccc1 | N#CC([NH])CO + O=[C]c1ccccc1 | 404 |
| dimethylamino | CN(C)C(CO)NC(=O)c1ccccc1 | CN(C)C([NH])CO + O=[C]c1ccccc1 | 406 |
| isopropyl | CC(C)C(CO)NC(=O)c1ccccc1 | CC(C)C([NH])CO + O=[C]c1ccccc1 | 408 |
| hydroxymethyl | O=C(NC(CO)CO)c1ccccc1 | O=[C]c1ccccc1 + [NH]C(CO)CO | 411 |

**Deprotonation enthalpy**

| substituent | molecule | product | deprotonation enthalpy (kJ/mol) |
| --- | --- | --- | --- |
| cyano | COC(=O)CC(=O)Nc1cccc(C#N)c1 | COC(=O)CC(=O)[N-]c1cccc(C#N)c1 | 1403 |
| vinyl | C=Cc1cccc(NC(=O)CC(=O)OC)c1 | C=Cc1cccc([N-]C(=O)CC(=O)OC)c1 | 1439 |
| H | COC(=O)CC(=O)Nc1ccccc1 | COC(=O)CC(=O)[N-]c1ccccc1 | 1445 |
| dimethylamino | COC(=O)CC(=O)Nc1cccc(N(C)C)c1 | COC(=O)CC(=O)[N-]c1cccc(N(C)C)c1 | 1449 |
| cyclopropyl | COC(=O)CC(=O)Nc1cccc(C2CC2)c1 | COC(=O)CC(=O)[N-]c1cccc(C2CC2)c1 | 1451 |